## Calculated reaction energies (isolated molecules, 298.15 K, ±0.8 kcal/mol)

{"reaction": "CC(=O)NC1CCC(C(F)(F)F)CC1 + O (water) = CC(=O)O (acetic acid) + NC1CCC(C(F)(F)F)CC1", "reaction_enthalpy_kcal_per_mol": 5.2, "delta_g_kcal_per_mol": 4.0}
{"reaction": "CC(=O)NC1CCC(C(F)(F)F)CC1 + ClCl (chlorine) = CC(=O)NC1(Cl)CCC(C(F)(F)F)CC1 + Cl (hydrogen chloride)", "reaction_enthalpy_kcal_per_mol": -30.5, "delta_g_kcal_per_mol": -29.1}
{"reaction": "CC(=O)NC1CCC(C(F)(F)F)CC1 + ClCl (chlorine) = O=C(CCl)NC1CCC(C(F)(F)F)CC1 + Cl (hydrogen chloride)", "reaction_enthalpy_kcal_per_mol": -27.3, "delta_g_kcal_per_mol": -25.9}
{"reaction": "CC(=O)NC1CCC(C(F)(F)F)CC1 + C (methane) = CC(=O)NC1CCC(C)CC1 + FC(F)F (fluoroform)", "reaction_enthalpy_kcal_per_mol": 9.4, "delta_g_kcal_per_mol": 7.5}
{"reaction": "CC(=O)NC1CCC(C(F)(F)F)CC1 + C (methane) = CC (ethane) + O=CNC1CCC(C(F)(F)F)CC1", "reaction_enthalpy_kcal_per_mol": 8.9, "delta_g_kcal_per_mol": 8.6}
{"reaction": "CC(C)c1cc2cccc(C(F)(F)F)c2[nH]1 + ClCl (chlorine) = CC(CCl)c1cc2cccc(C(F)(F)F)c2[nH]1 + Cl (hydrogen chloride)", "reaction_enthalpy_kcal_per_mol": -27.9, "delta_g_kcal_per_mol": -26.9}
{"reaction": "CC(C)c1cc2cccc(C(F)(F)F)c2[nH]1 + O[N+](=O)[O-] (nitric acid) = CC(C)c1cc2ccc([N+](=O)[O-])c(C(F)(F)F)c2[nH]1 + O (water)", "reaction_enthalpy_kcal_per_mol": -22.9, "delta_g_kcal_per_mol": -21.1}
{"reaction": "CC(C)c1cc2cccc(C(F)(F)F)c2[nH]1 + C (methane) = Cc1cccc2cc(C(C)C)[nH]c12 + FC(F)F (fluoroform)", "reaction_enthalpy_kcal_per_mol": 6.7, "delta_g_kcal_per_mol": 4.3}
{"reaction": "CC(C)c1cc2cccc(C(F)(F)F)c2[nH]1 + ClCl (chlorine) = CC(C)c1[nH]c2c(C(F)(F)F)cccc2c1Cl + Cl (hydrogen chloride)", "reaction_enthalpy_kcal_per_mol": -27.2, "delta_g_kcal_per_mol": -26.8}
{"reaction": "CC(C)c1cc2cccc(C(F)(F)F)c2[nH]1 + ClCl (chlorine) = CC(C)(Cl)c1cc2cccc(C(F)(F)F)c2[nH]1 + Cl (hydrogen chloride)", "reaction_enthalpy_kcal_per_mol": -32.0, "delta_g_kcal_per_mol": -30.8}
{"reaction": "CC(C)c1cc2cccc(C(F)(F)F)c2[nH]1 + ClCl (chlorine) = CC(C)c1cc2c(Cl)ccc(C(F)(F)F)c2[nH]1 + Cl (hydrogen chloride)", "reaction_enthalpy_kcal_per_mol": -29.2, "delta_g_kcal_per_mol": -28.7}
{"reaction": "CC(C)c1cc2cccc(C(F)(F)F)c2[nH]1 + O[N+](=O)[O-] (nitric acid) = CC(C)c1cc2cc([N+](=O)[O-])cc(C(F)(F)F)c2[nH]1 + O (water)", "reaction_enthalpy_kcal_per_mol": -30.2, "delta_g_kcal_per_mol": -28.7}
{"reaction": "O=CCC(O)Cc1ccccc1 = O=CCC=Cc1ccccc1 + O (water)", "reaction_enthalpy_kcal_per_mol": 11.5, "delta_g_kcal_per_mol": -0.6}
{"reaction": "O=CCC(O)Cc1ccccc1 + C (methane) = CCc1ccccc1 (ethylbenzene) + O=CCCO", "reaction_enthalpy_kcal_per_mol": 7.6, "delta_g_kcal_per_mol": 5.0}
{"reaction": "O=CCC(O)Cc1ccccc1 + CO (methanol) = COC(O)CC(O)Cc1ccccc1", "reaction_enthalpy_kcal_per_mol": -13.2, "delta_g_kcal_per_mol": -0.1}
{"reaction": "O=CCC(O)Cc1ccccc1 + O (water) = OC(O)CC(O)Cc1ccccc1", "reaction_enthalpy_kcal_per_mol": -8.6, "delta_g_kcal_per_mol": 3.2}
{"reaction": "O=CCC(O)Cc1ccccc1 + ClCl (chlorine) = O=CCC(O)Cc1ccccc1Cl + Cl (hydrogen chloride)", "reaction_enthalpy_kcal_per_mol": -29.6, "delta_g_kcal_per_mol": -28.9}
{"reaction": "O=CCC(O)Cc1ccccc1 = O=CCC(=O)Cc1ccccc1 + [H][H] (hydrogen)", "reaction_enthalpy_kcal_per_mol": 17.8, "delta_g_kcal_per_mol": 8.5}
{"reaction": "O=CCC(O)Cc1ccccc1 + ClCl (chlorine) = O=CCC(O)C(Cl)c1ccccc1 + Cl (hydrogen chloride)", "reaction_enthalpy_kcal_per_mol": -28.5, "delta_g_kcal_per_mol": -27.5}
{"reaction": "O=CCC(O)Cc1ccccc1 + OO (hydrogen peroxide) = O=C(O)CC(O)Cc1ccccc1 + O (water)", "reaction_enthalpy_kcal_per_mol": -89.0, "delta_g_kcal_per_mol": -87.5}